Computed bond strengths of NC(=O)c1cccc(N)c1CCc1ccccc1 (isolated molecules, 298.15 K, machine-learned potential, ±0.7 kcal/mol)

| bond | radicals formed | bond dissociation enthalpy (kcal/mol) |
| --- | --- | --- |
| C-H | NC(=O)c1cc[c]c(N)c1CCc1ccccc1 + [H] | 112.9 |
| C-H | NC(=O)c1cccc(N)c1CCc1cc[c]cc1 + [H] | 112.8 |
| C-H | NC(=O)c1c[c]cc(N)c1CCc1ccccc1 + [H] | 112.7 |
| C-H | NC(=O)c1cccc(N)c1CCc1[c]cccc1 + [H] | 112.5 |
| C-H | NC(=O)c1cccc(N)c1CCc1c[c]ccc1 + [H] | 112.4 |
| C-H | NC(=O)c1[c]ccc(N)c1CCc1ccccc1 + [H] | 112.3 |
| N-H | [NH]C(=O)c1cccc(N)c1CCc1ccccc1 + [H] | 111.5 |
| C-C | [CH2]Cc1c(N)cccc1C(N)=O + [c]1ccccc1 | 105.1 |
| C-C | NC(=O)c1[c]c(N)ccc1 + [CH2]Cc1ccccc1 | 104.1 |
| C-N | NC(=O)c1ccc[c]c1CCc1ccccc1 + [NH2] | 104.1 |
| C-C | N[C]=O + Nc1ccc[c]c1CCc1ccccc1 | 99.6 |
| C-N | [NH2] + Nc1cccc([C]=O)c1CCc1ccccc1 | 97.1 |
| C-H | NC(=O)c1cccc(N)c1[CH]Cc1ccccc1 + [H] | 92.2 |
| N-H | [NH]c1cccc(C(N)=O)c1CCc1ccccc1 + [H] | 90.4 |
| C-H | NC(=O)c1cccc(N)c1C[CH]c1ccccc1 + [H] | 88.9 |
| C-C | [CH2]c1c(N)cccc1C(N)=O + [CH2]c1ccccc1 | 68.2 |